**Reaction energies, computed (gas phase, 298.15 K, ±0.4 to 1 kcal/mol)**

reaction: type; heat of reaction (kcal/mol)
- CN(C)CNC(=O)NCN + O (water) = CN(C)CNC(=O)O + NCN: hydrolysis of the C(=O)-N bond; 6.3
- CN(C)CNC(=O)NCN + ClCl (chlorine) = CN(C)C(Cl)NC(=O)NCN + Cl (hydrogen chloride): chlorination of a saturated carbon; -33.1
- CN(C)CNC(=O)NCN + ClCl (chlorine) = CN(CCl)CNC(=O)NCN + Cl (hydrogen chloride): chlorination of a saturated carbon; -31.9
- CN(C)CNC(=O)NCN + O (water) = CN(C)CN + NCNC(=O)O: hydrolysis of the C(=O)-N bond; 5.4
- COC(O)(CN)C[SiH3] + C (methane) = CN (methylamine) + COC(C)(O)C[SiH3]: exchange of groups with methane; 7.6
- COC(O)(CN)C[SiH3] + C (methane) = COC(C)(O)CN + C[SiH3]: exchange of groups with methane; 0.2
- COC(O)(CN)C[SiH3] = COC(=C[SiH3])CN + O (water): loss of water; 16.5
- COC(O)(CN)C[SiH3] + ClCl (chlorine) = COC(O)(CN)C([SiH3])Cl + Cl (hydrogen chloride): chlorination of a saturated carbon; -23.9
- CCOC(=O)C(O)C#N + ClCl (chlorine) = N#CC(O)C(=O)OCCCl + Cl (hydrogen chloride): chlorination of a saturated carbon; -25.8
- CCOC(=O)C(O)C#N + O (water) = CCOC(=O)C(O)C(N)=O: addition of water to the C≡N bond; -24.3
- CCOC(=O)C(O)C#N + C (methane) = CC (ethane) + COC(=O)C(O)C#N: exchange of groups with methane; 6.0
- CCOC(=O)C(O)C#N + O (water) = CCO (ethanol) + N#CC(O)C(=O)O: hydrolysis of the C(=O)-O bond; 6.4
- O=C(O)C1CCCC(CO)O1 = O=CC1CCCC(C(=O)O)O1 + [H][H] (hydrogen): loss of hydrogen from the alcohol; 20.7
- O=C(O)C1CCCC(CO)O1 + ClCl (chlorine) = O=C(O)C1(Cl)CCCC(CO)O1 + Cl (hydrogen chloride): chlorination of a saturated carbon; -30.8
- O=C(O)C1CCCC(CO)O1 + CN (methylamine) = CNC(=O)C1CCCC(CO)O1 + O (water): condensation of the acid with methylamine; -10.3
- O=C(O)C1CCCC(CO)O1 + ClCl (chlorine) = O=C(O)C1OC(CO)CCC1Cl + Cl (hydrogen chloride): chlorination of a saturated carbon; -28.7
- O=Cc1cc2ccc(-c3ccccc3)cc2o1 + ClCl (chlorine) = O=Cc1cc2ccc(-c3ccc(Cl)cc3)cc2o1 + Cl (hydrogen chloride): chlorination of the aromatic ring; -29.2
- O=Cc1cc2ccc(-c3ccccc3)cc2o1 + O[N+](=O)[O-] (nitric acid) = O=Cc1cc2ccc(-c3cccc([N+](=O)[O-])c3)cc2o1 + O (water): nitration of the aromatic ring with nitric acid; -30.1
- O=Cc1cc2ccc(-c3ccccc3)cc2o1 + O[N+](=O)[O-] (nitric acid) = O=Cc1cc2ccc(-c3ccc([N+](=O)[O-])cc3)cc2o1 + O (water): nitration of the aromatic ring with nitric acid; -30.3
- O=Cc1cc2ccc(-c3ccccc3)cc2o1 + NO (hydroxylamine) = ON=Cc1cc2ccc(-c3ccccc3)cc2o1 + O (water): oxime formation; -14.2
- CSc1cc(C(N)=O)on1 + O (water) = CSc1cc(C(=O)O)on1 + N (ammonia): hydrolysis of the C(=O)-N bond; 4.8
- CSc1cc(C(N)=O)on1 + ClCl (chlorine) = NC(=O)c1cc(SCCl)no1 + Cl (hydrogen chloride): chlorination of a saturated carbon; -24.5
- CSc1cc(C(N)=O)on1 + C (methane) = CSc1cc(C)on1 + NC=O (formamide): exchange of groups with methane; 5.2
- CSc1cc(C(N)=O)on1 + OO (hydrogen peroxide) = CS(=O)c1cc(C(N)=O)on1 + O (water): oxidation of the sulfur atom with hydrogen peroxide; -45.0
- CC(=O)CC1NC(=O)C1[Si](C)(C)C + CN (methylamine) = CN=C(C)CC1NC(=O)C1[Si](C)(C)C + O (water): imine formation with methylamine; 0.7
- CC(=O)CC1NC(=O)C1[Si](C)(C)C + C (methane) = CC(C)=O (acetone) + CC1NC(=O)C1[Si](C)(C)C: exchange of groups with methane; 3.8
- CC(=O)CC1NC(=O)C1[Si](C)(C)C + CO (methanol) = COC(C)(O)CC1NC(=O)C1[Si](C)(C)C: addition of methanol to the carbonyl group; -8.1
- CC(=O)CC1NC(=O)C1[Si](C)(C)C + C#N (hydrogen cyanide) = CC(O)(C#N)CC1NC(=O)C1[Si](C)(C)C: addition of hydrogen cyanide to the carbonyl group; -9.9
- CCC(Br)OC + ClCl (chlorine) = CCC(Cl)(Br)OC + Cl (hydrogen chloride): chlorination of a saturated carbon; -28.9
- CCC(Br)OC + ClCl (chlorine) = COC(Br)CCCl + Cl (hydrogen chloride): chlorination of a saturated carbon; -28.7
- CCC(Br)OC + C (methane) = CCC (propane) + COCBr: exchange of groups with methane; 8.2
- CCC(Br)OC = CC=COC + Br (hydrogen bromide): loss of hydrogen bromide; 18.2